Enthalpies of isomers, computed (gas phase, 298.15 K, from a machine-learned potential, ±0.9 kJ/mol)

C13H19NO

{"isomer": "COc1ccc([C@H]2CC[C@H](CN)C2)cc1", "relative_enthalpy_kj_per_mol": 0.4}
{"isomer": "COc1ccc([C@H]2CC[C@@H](CN)C2)cc1", "relative_enthalpy_kj_per_mol": 0.0}

C5H7N3O2

{"isomer": "N#C/C=N\\OC(=O)CCN", "relative_enthalpy_kj_per_mol": 0.0}
{"isomer": "N#C/C=N/OC(=O)CCN", "relative_enthalpy_kj_per_mol": 2.1}